# Computed bonds broken and formed (isolated molecules, 298.15 K, bond dissociation enthalpies in kcal/mol, machine-learned potential, ±0.5 kcal/mol)

C[N+]([O-])=CC=O + Br → C[N+]([O-])=CBr + C=O: ΔH 18.1 kcal/mol
  broken: C-C in C[N+]([O-])=CC=O 100.5, Br-H in Br 87.2
  formed: C-Br in C[N+]([O-])=CBr 81.5, C-H in C=O 88.1

C=CC(CCl)NC=COC(F)(F)F + [H][H] → C=CCCCl + NC=COC(F)(F)F: ΔH -12.7 kcal/mol
  broken: C-N in C=CC(CCl)NC=COC(F)(F)F 57.2, H-H in [H][H] 104.1
  formed: C-H in C=CCCCl 86.0, N-H in NC=COC(F)(F)F 88.0

COC(=O)C=CC=CB(O)O + Cl → CCl + O=C(O)C=CC=CB(O)O: ΔH -2.4 kcal/mol
  broken: C-O in COC(=O)C=CC=CB(O)O 88.0, Cl-H in Cl 103.0
  formed: C-Cl in CCl 83.6, O-H in O=C(O)C=CC=CB(O)O 109.8

C=C(C)C=NN + S → CS + C=CC=NN: ΔH 8.2 kcal/mol
  broken: C-C in C=C(C)C=NN 90.9, S-H in S 90.9
  formed: C-S in CS 74.4, C-H in C=CC=NN 99.2